**Geometry of COC(=O)c1ccc(C(F)(F)F)cc1, C9H7F3O2, computed (gas phase, Å, at the energy minimum)**

21
C9H7F3O2
H 1.9080 -2.4406 -0.4881
C 2.1781 -0.3228 -0.2622
H -4.1827 2.1631 0.7323
C -3.9529 1.1165 0.5724
C -0.5691 -0.1919 0.0550
H 2.1682 1.8050 0.0025
F 4.3049 0.6442 0.0404
C -2.0493 -0.1780 0.2190
O -2.7415 -1.1646 0.1824
F 3.9542 -0.4214 -1.7952
C 1.4221 -1.4902 -0.3228
H -0.5645 -2.3117 -0.2037
C 0.0472 -1.4226 -0.1635
H -0.2937 1.9213 0.2863
C 0.1917 0.9731 0.1151
O -2.5304 1.0576 0.4119
C 3.6603 -0.3997 -0.4874
H -4.4467 0.7444 -0.3211
C 1.5699 0.9076 -0.0448
F 4.1862 -1.5072 0.0460
H -4.2601 0.5182 1.4256

Rotational constants (GHz): 2.167, 0.293, 0.270